**Computed conformers of NC(=O)c1cnc(O)cn1 (gas phase, atoms numbered as in the SMILES, hydrogens last, from a machine-learned potential, ±0.004 eV)**

conformer: shape | energy above the lowest (eV)
1: H11-N1-C2-O3 0°; N1-C2-C4-C5 -180°; N6-C7-O8-H14 0° | 0.000
2: H11-N1-C2-O3 179°; N1-C2-C4-C5 -179°; N6-C7-O8-H14 -179° | 0.210
3: H11-N1-C2-O3 157°; N1-C2-C4-C5 -33°; N6-C7-O8-H14 0° | 0.346